## Bond dissociation enthalpies (calculated, isolated molecules, 298.15 K, from a machine-learned potential, ±0.5 kcal/mol)

### CNc1cc(C)on1

bond: radicals formed | bond dissociation enthalpy (kcal/mol)
C-N: [CH3] + Cc1cc([NH])no1 | 75.5
C-H: [CH2]c1cc(NC)no1 + [H] | 90.3
N-H: C[N]c1cc(C)on1 + [H] | 91.6
C-H: [CH2]Nc1cc(C)on1 + [H] | 93.3
C-N: C[NH] + Cc1c[c]no1 | 106.5
C-C: CNc1c[c]on1 + [CH3] | 111.7
C-H: CNc1[c]c(C)on1 + [H] | 120.9

### CNc1cc(F)ns1

C-N: [CH3] + [NH]c1cc(F)ns1 | 71.6
N-H: C[N]c1cc(F)ns1 + [H] | 86.2
C-H: [CH2]Nc1cc(F)ns1 + [H] | 92.6
C-N: C[NH] + Fc1c[c]sn1 | 105.0
C-H: CNc1[c]c(F)ns1 + [H] | 118.4
C-F: CNc1c[c]ns1 + [F] | 125.6